One bond to hydrogen stretched or pressed, calculated positions (Å) and forces (eV/Å, ±0.009). Atoms in the order of the SMILES, hydrogens last

molecule	bond	relaxed length (Å)	length (Å)	force on H, away from its neighbour (eV/Å)	energy above the relaxed shape (eV)
O=C/C=[O+]/[O-]	C3–H7	1.09	0.96	6.72	0.38
C=C(C)CC=C=CC(=O)OC	C11–H21	1.09	1.41	-4.53	1.00
CC(=O)OC[C@@](N)(O)S(C)(=O)=O	N7–H19	1.02	0.90	8.04	0.43
O=C[C@@H]1C[C@@H]1CCl	C5–H12	1.08	0.99	3.90	0.16
COC[C@@H]1C=CCC[C@@H]1CC(=O)O	C1–H14	1.09	1.31	-3.82	0.52
C=C(C)C/C(O)=C/[S@@](C)=O	C4–H17	1.09	1.41	-4.37	0.97

# O=C/C=[O+]/[O-]

7
positions, forces
O -1.65 -0.17 -1.35 0.00 0.00 0.00
C -1.01 -0.38 -0.34 0.03 -0.02 0.06
C 0.29 0.24 -0.13 -3.01 -4.03 4.15
O 0.88 -0.05 0.97 0.00 -0.09 0.17
O 2.06 0.49 1.21 -0.04 0.00 -0.05
H -1.36 -1.03 0.47 -0.02 0.00 -0.01
H 0.73 0.83 -0.74 3.04 4.15 -4.33

# C=C(C)CC=C=CC(=O)OC

23
positions, forces
C 3.12 0.02 1.81 -0.01 0.00 -0.01
C 2.11 -0.24 0.98 0.02 0.00 0.01
C 1.85 0.57 -0.26 -0.03 -0.02 0.02
C 1.16 -1.38 1.24 0.00 0.01 -0.03
C -0.22 -0.87 1.57 0.01 -0.01 0.02
C -1.26 -1.02 0.79 -0.03 0.00 -0.03
C -2.28 -1.18 -0.01 0.05 0.02 0.01
C -2.61 -0.22 -1.09 -0.18 -0.16 0.00
O -3.56 -0.35 -1.83 0.05 0.00 0.06
O -1.74 0.80 -1.17 -0.01 0.28 -0.44
C -2.04 1.74 -2.21 0.23 -1.90 -3.12
H 3.30 -0.58 2.69 0.00 0.01 0.00
H 3.80 0.84 1.63 -0.01 -0.01 0.00
H 0.83 0.95 -0.27 0.01 0.00 0.00
H 1.96 -0.06 -1.15 0.00 0.00 -0.01
H 2.54 1.40 -0.34 0.01 0.01 0.00
H 1.10 -2.02 0.36 0.00 0.01 0.01
H 1.53 -1.98 2.07 0.00 0.00 0.01
H -0.34 -0.30 2.49 0.00 0.00 0.00
H -2.95 -2.02 0.07 -0.01 0.01 -0.01
H -2.00 1.10 -3.47 -0.15 2.08 4.02
H -1.27 2.50 -2.13 0.08 -0.13 -0.23
H -3.02 2.17 -2.06 -0.04 -0.19 -0.27

# CC(=O)OC[C@@](N)(O)S(C)(=O)=O

23
positions, forces
C 1.86 -2.58 -1.24 -0.01 -0.04 -0.01
C 1.46 -1.15 -1.27 -0.01 0.02 -0.01
O 0.94 -0.58 -2.20 0.00 0.00 0.01
O 1.74 -0.54 -0.10 0.01 0.00 0.01
C 1.37 0.83 0.03 -0.02 -0.01 0.01
C -0.13 1.13 0.09 0.01 0.09 -0.13
N -0.28 2.40 0.74 -0.85 0.49 -7.75
O -0.76 1.22 -1.14 0.01 -0.01 0.00
S -0.98 -0.21 1.05 -0.01 -0.03 0.02
C -2.66 0.33 1.07 0.01 0.02 0.00
O -0.45 -0.15 2.39 0.00 0.01 -0.02
O -0.94 -1.44 0.32 0.00 0.03 0.01
H 2.87 -2.69 -0.85 0.00 0.00 0.01
H 1.17 -3.10 -0.58 0.01 0.00 -0.01
H 1.79 -3.00 -2.24 0.00 0.01 0.01
H 1.78 1.42 -0.79 0.01 0.01 -0.01
H 1.82 1.14 0.97 0.01 0.00 0.00
H -1.16 2.82 0.49 0.08 0.00 -0.10
H -0.20 2.32 1.63 0.77 -0.57 7.98
H -0.30 0.62 -1.75 0.00 -0.02 -0.01
H -3.21 -0.49 1.53 -0.01 -0.01 0.01
H -2.99 0.49 0.05 0.00 0.00 -0.01
H -2.76 1.23 1.67 0.00 0.00 0.00

# O=C[C@@H]1C[C@@H]1CCl

14
positions, forces
O 0.84 0.63 -1.93 0.00 0.00 0.00
C 0.10 -0.31 -1.72 -0.02 -0.01 0.00
C -0.82 -0.40 -0.57 0.02 0.04 -0.02
C -1.13 0.85 0.21 0.01 0.01 -0.03
C -0.27 -0.19 0.83 1.60 2.20 -2.62
C 1.19 0.07 1.03 0.02 0.06 -0.09
Cl 2.12 -1.45 0.94 0.00 0.00 0.00
H 0.10 -1.18 -2.41 0.00 0.01 0.00
H -1.59 -1.16 -0.66 0.00 0.00 0.00
H -2.14 0.98 0.58 0.01 0.00 0.00
H -0.64 1.74 -0.16 -0.01 -0.01 0.00
H -0.69 -0.77 1.52 -1.65 -2.27 2.71
H 1.59 0.73 0.26 0.02 -0.01 0.01
H 1.38 0.49 2.01 0.00 0.00 0.03

# COC[C@@H]1C=CCC[C@@H]1CC(=O)O

29
positions, forces
C 2.93 0.65 1.65 1.53 -2.77 0.34
O 1.56 0.30 1.50 0.42 -0.02 0.05
C 1.33 -0.50 0.35 -0.06 -0.03 -0.07
C -0.14 -0.88 0.25 0.00 0.02 0.00
C -0.24 -2.09 -0.65 0.03 -0.01 0.05
C -0.73 -2.06 -1.89 0.00 -0.01 -0.03
C -1.25 -0.82 -2.55 0.00 0.02 0.02
C -0.87 0.43 -1.77 0.03 -0.01 0.01
C -1.08 0.23 -0.27 0.00 0.00 -0.01
C -0.98 1.57 0.48 0.03 -0.02 0.03
C -1.52 1.47 1.89 0.00 -0.01 -0.01
O -2.67 1.69 2.16 -0.01 0.01 0.01
O -0.66 1.07 2.84 0.00 0.00 -0.01
H 3.66 -0.43 1.79 -2.09 3.17 -0.44
H 3.28 1.21 0.78 0.10 -0.23 0.01
H 3.01 1.26 2.54 0.09 -0.16 0.06
H 1.66 0.04 -0.54 0.01 0.00 0.01
H 1.94 -1.41 0.43 0.02 0.01 0.03
H -0.46 -1.17 1.25 0.00 0.00 -0.01
H 0.13 -3.02 -0.24 -0.01 0.02 -0.01
H -0.77 -2.98 -2.45 0.00 -0.01 0.00
H -2.34 -0.89 -2.63 -0.01 0.00 0.00
H -0.87 -0.77 -3.57 0.01 0.00 -0.01
H -1.47 1.28 -2.11 -0.01 0.01 -0.01
H 0.17 0.69 -1.97 -0.01 -0.01 0.00
H -2.10 -0.14 -0.13 -0.01 0.00 0.00
H -1.61 2.29 -0.03 -0.01 0.02 -0.01
H 0.04 1.93 0.48 -0.02 0.01 0.00
H 0.20 0.86 2.43 -0.01 0.00 0.02

# C=C(C)C/C(O)=C/[S@@](C)=O

22
positions, forces
C 0.19 2.75 0.12 -0.02 0.05 0.07
C 1.03 1.72 0.14 -0.22 0.13 -0.33
C 2.00 1.49 1.26 0.04 -0.05 0.01
C 1.06 0.72 -0.98 -1.61 1.25 -2.72
C 0.38 -0.59 -0.68 -0.07 0.20 -0.36
O 0.71 -1.53 -1.56 0.00 -0.04 0.03
C -0.46 -0.76 0.36 0.02 0.05 0.04
S -1.20 -2.32 0.72 0.02 -0.05 -0.01
C -2.78 -2.05 -0.09 0.00 0.02 0.00
O -0.49 -3.34 -0.12 -0.01 0.02 0.02
H 0.16 3.47 0.93 0.00 -0.01 0.01
H -0.50 2.91 -0.70 0.04 -0.02 -0.01
H 1.89 0.49 1.68 0.01 0.01 0.00
H 1.87 2.23 2.05 -0.01 -0.02 -0.04
H 3.03 1.57 0.89 0.01 0.00 0.00
H 2.09 0.48 -1.25 -0.11 0.12 -0.27
H 0.45 1.25 -2.14 1.91 -1.68 3.55
H 0.33 -2.39 -1.24 0.02 0.03 0.00
H -0.66 0.03 1.06 -0.01 0.00 -0.01
H -2.60 -1.84 -1.14 0.00 0.00 0.00
H -3.36 -2.97 0.03 0.01 0.01 0.00
H -3.28 -1.22 0.40 0.00 -0.01 0.00